Proton affinities, computed (isolated molecules, 298.15 K, from a machine-learned potential, ±0.6 kcal/mol)

**N#CCC(CC=O)CCCO**

ion formed: atom, proton affinity (kcal/mol)
N#CCC(CC=[OH+])CCCO: O, 207.4
N#CCC(CC=O)CCC[OH2+]: O, 205.3
[NH+]#CCC(CC=O)CCCO: N, 194.7

**CCc1ccc(C(N)=O)cc1-c1ccccc1**

CCc1ccc(C(N)=[OH+])cc1-c1ccccc1: O, 217.7

**C#CCCCCCOC(C)=O**

C#CCCCCCOC(C)=[OH+]: O, 203.6
C#CCCCCC[OH+]C(C)=O: O, 191.4

**N#Cc1ccc(C(Cl)CCCC(=O)O)cc1**

N#Cc1ccc(C(Cl)CCCC(O)=[OH+])cc1: O, 195.3
[NH+]#Cc1ccc(C(Cl)CCCC(=O)O)cc1: N, 194.6

**O=C(NCO)c1cccc(-c2ccccc2)c1**

OCNC(=[OH+])c1cccc(-c2ccccc2)c1: O, 215.4

**C#Cc1cnccc1C**

C#Cc1c[nH+]ccc1C: N, 224.5

**COc1cccc(NCCc2ccccc2)c1**

COc1cccc([NH2+]CCc2ccccc2)c1: N, 226.8
C[OH+]c1cccc(NCCc2ccccc2)c1: O, 201.1